**Enthalpies of homolysis (calculated, isolated molecules, 298.15 K, some bonds left out, ±1.8 kJ/mol)**

**C=CC=C=O**

bond	radicals formed	enthalpy of homolysis (kJ/mol)
C-C	vinyl radical, [CH]=C + [CH]=C=O	446.7
C-H	[CH]=CC=C=O + hydrogen atom, [H]	469.7
C-H	C=[C]C=C=O + hydrogen atom, [H]	443.1
C-H	C=C[C]=C=O + hydrogen atom, [H]	404.8

**Fc1cccnc1S**

bond	radicals formed	enthalpy of homolysis (kJ/mol)
C-F	fluorine atom, [F] + Sc1[c]cccn1	523.6
C-S	Fc1[c]nccc1 + sulfanyl radical, [SH]	356.0
C-H	Fc1[c]ccnc1S + hydrogen atom, [H]	480.5
C-H	Fc1c[c]cnc1S + hydrogen atom, [H]	477.3
C-H	Fc1cc[c]nc1S + hydrogen atom, [H]	456.1
S-H	Fc1cccnc1[S] + hydrogen atom, [H]	362.5

**Cc1ccn(C(N)=O)c1**

bond	radicals formed	enthalpy of homolysis (kJ/mol)
C-C	methyl radical, [CH3] + NC(=O)n1c[c]cc1	459.0
C-N	CC1=C[N]C=C1 + N[C]=O	343.7
C-N	Cc1ccn([C]=O)c1 + amino radical, [NH2]	416.1
C-H	[CH2]c1ccn(C(N)=O)c1 + hydrogen atom, [H]	375.5
C-H	Cc1[c]cn(C(N)=O)c1 + hydrogen atom, [H]	498.1
C-H	Cc1c[c]n(C(N)=O)c1 + hydrogen atom, [H]	495.1
N-H	Cc1ccn(C([NH])=O)c1 + hydrogen atom, [H]	458.4
C-H	Cc1[c]n(C(N)=O)cc1 + hydrogen atom, [H]	496.1

**C=NCCl**

bond	radicals formed	enthalpy of homolysis (kJ/mol)
C-N	C=[N] + [CH2]Cl	293.9
C-Cl	[CH2]N=C + chlorine atom, [Cl]	294.9
C-H	[CH]=NCCl + hydrogen atom, [H]	410.6
C-H	C=N[CH]Cl + hydrogen atom, [H]	339.0

**Oc1nc(F)cs1**

bond	radicals formed	enthalpy of homolysis (kJ/mol)
C-O	hydroxyl radical, [OH] + Fc1cs[c]n1	478.1
C-F	Oc1n[c]cs1 + fluorine atom, [F]	532.6
O-H	[O]c1nc(F)cs1 + hydrogen atom, [H]	323.8
C-H	Oc1nc(F)[c]s1 + hydrogen atom, [H]	506.8

**C=CCC(=O)NO**

bond	radicals formed	enthalpy of homolysis (kJ/mol)
C-C	vinyl radical, [CH]=C + [CH2]C(=O)NO	401.8
C-N	C=CC[C]=O + [NH]O	326.5
N-O	C=CCC([NH])=O + hydroxyl radical, [OH]	297.5
C-H	[CH]=CCC(=O)NO + hydrogen atom, [H]	465.4
C-H	C=[C]CC(=O)NO + hydrogen atom, [H]	451.6
C-H	C=C[CH]C(=O)NO + hydrogen atom, [H]	340.7
N-H	C=CCC(=O)[N]O + hydrogen atom, [H]	356.4
O-H	C=CCC(=O)N[O] + hydrogen atom, [H]	326.8

**C=CC(=O)OCCC#N**

bond	radicals formed	enthalpy of homolysis (kJ/mol)
C-C	vinyl radical, [CH]=C + N#CCCO[C]=O	444.7
C-O	C=C[C]=O + N#CCC[O]	417.4
C-O	C=CC([O])=O + [CH2]CC#N	376.4
C-C	[CH2]OC(=O)C=C + [CH2]C#N	342.1
C-C	[CH2]COC(=O)C=C + [C]#N	505.3
C-H	[CH]=CC(=O)OCCC#N + hydrogen atom, [H]	471.6
C-H	C=[C]C(=O)OCCC#N + hydrogen atom, [H]	471.6
C-H	C=CC(=O)O[CH]CC#N + hydrogen atom, [H]	414.7
C-H	C=CC(=O)OC[CH]C#N + hydrogen atom, [H]	395.0

**N#CCC=CCN**

bond	radicals formed	enthalpy of homolysis (kJ/mol)
C-C	[C]#N + [CH2]C=CCN	444.4
C-C	[CH2]C#N + [CH]=CCN	395.5
C-C	[CH]=CCC#N + [CH2]N	398.1
C-N	[CH2]C=CCC#N + amino radical, [NH2]	299.6
C-H	N#C[CH]C=CCN + hydrogen atom, [H]	338.9
C-H	N#CC[C]=CCN + hydrogen atom, [H]	463.4
C-H	N#CCC=[C]CN + hydrogen atom, [H]	457.2
C-H	N#CCC=C[CH]N + hydrogen atom, [H]	326.8
N-H	N#CCC=CC[NH] + hydrogen atom, [H]	417.7